# Reaction enthalpies from bond strengths (calculated, gas phase, 298.15 K, bond dissociation enthalpies in kJ/mol, machine-learned potential, ±1.9 kJ/mol)

C=C=CS + F (hydrogen fluoride) → FC=C=CS + [H][H] (hydrogen): ΔH 102 kJ/mol
  broken: C-H in C=C=CS 360, F-H in F (hydrogen fluoride) 570
  formed: C-F in FC=C=CS 393, H-H in [H][H] (hydrogen) 435

CSCC(=O)CC(C)=O + ClCl (chlorine) → CSCC(=O)Cl + CC(=O)CCl: ΔH -98 kJ/mol
  broken: C-C in CSCC(=O)CC(C)=O 328, Cl-Cl in ClCl (chlorine) 242
  formed: C-Cl in CSCC(=O)Cl 349, C-Cl in CC(=O)CCl 319